Calculated reaction enthalpies from bond strengths (isolated molecules, 298.15 K, bond dissociation enthalpies in kJ/mol, ±2 kJ/mol)

CC(C)C1CCSCN1 + C (methane) -> CC(C)C (isobutane) + C1CNCSC1
Broken: C-C in CC(C)C1CCSCN1 346.4, C-H in C (methane) 438.0
Formed: C-C in CC(C)C (isobutane) 369.2, C-H in C1CNCSC1 395.4
ΔH = 784.4 - 764.6 = 19.8 kJ/mol